Calculated conformers of CP(C)/N=C\C=C/C(N)=O (gas phase, atoms numbered as in the SMILES, hydrogens last, ±0.4 kJ/mol)

conformer	shape	energy above the lowest (kJ/mol)
1	C1-P2-N4-C5 -74°; N4-C5-C6-C7 166°; C6-C7-C8-N9 168°; C7-C8-N9-H20 -12°	0.0
2	C1-P2-N4-C5 173°; N4-C5-C6-C7 -163°; C6-C7-C8-N9 -168°; C7-C8-N9-H20 12°	0.0